Conformers (calculated, isolated molecules, atoms numbered as in the SMILES, hydrogens last, machine-learned potential, ±0.1 kcal/mol)

C=C[C@H](O)[C@H]1CNC[C@@H]1[C@H](C)c1ccnnc1OC(F)(F)F:

| conformer | shape | energy above the lowest (kcal/mol) |
| --- | --- | --- |
| 1 | C1-C2-C3-O4 142°; C2-C3-O4-H27 -109°; C2-C3-C5-C6 69°; C8-C9-C10-C11 173°; C9-C10-C12-C13 -119°; hydrogen bond O4-H···N7 1.99 Å | 0.00 |
| 2 | C1-C2-C3-O4 -120°; C2-C3-O4-H27 52°; C2-C3-C5-C6 70°; C8-C9-C10-C11 179°; C9-C10-C12-C13 64° | 0.27 |
| 3 | C1-C2-C3-O4 -122°; C2-C3-O4-H27 53°; C2-C3-C5-C6 -57°; C8-C9-C10-C11 176°; C9-C10-C12-C13 33° | 0.57 |
| 4 | C1-C2-C3-O4 -123°; C2-C3-O4-H27 54°; C2-C3-C5-C6 -57°; C8-C9-C10-C11 176°; C9-C10-C12-C13 63° | 0.65 |
| 5 | C1-C2-C3-O4 -120°; C2-C3-O4-H27 52°; C2-C3-C5-C6 -179°; C8-C9-C10-C11 177°; C9-C10-C12-C13 56° | 0.85 |

C=C[C@H](O)[C@@H]1CNC[C@H]1[C@H](C)c1ccnnc1OC(F)(F)F:

| conformer | shape | energy above the lowest (kcal/mol) |
| --- | --- | --- |
| 1 | C1-C2-C3-O4 -122°; C2-C3-O4-H27 59°; C2-C3-C5-C6 -66°; C8-C9-C10-C11 -56°; C9-C10-C12-C13 -114° | 0.00 |
| 2 | C1-C2-C3-O4 -127°; C2-C3-O4-H27 -149°; C2-C3-C5-C6 -178°; C8-C9-C10-C11 62°; C9-C10-C12-C13 104°; hydrogen bond O4-H···N7 2.00 Å | 0.52 |
| 3 | C1-C2-C3-O4 8°; C2-C3-O4-H27 -144°; C2-C3-C5-C6 -178°; C8-C9-C10-C11 54°; C9-C10-C12-C13 -100°; hydrogen bond O4-H···N7 2.00 Å | 0.61 |
| 4 | C1-C2-C3-O4 4°; C2-C3-O4-H27 -154°; C2-C3-C5-C6 -175°; C8-C9-C10-C11 -178°; C9-C10-C12-C13 -104°; hydrogen bond O4-H···N7 1.94 Å | 1.61 |

CC(=O)C(O)(O)Cc1ccc([N+](=O)[O-])cc1:

| conformer | shape | energy above the lowest (kcal/mol) |
| --- | --- | --- |
| 1 | C1-C2-C4-O5 -180°; C2-C4-O5-H20 -4°; C2-C4-O6-H21 92°; C2-C4-C7-C8 -54°; C4-C7-C8-C9 -67°; hydrogen bond O5-H···O3 1.92 Å | 0.00 |
| 2 | C1-C2-C4-O5 178°; C2-C4-O5-H20 14°; C2-C4-O6-H21 -164°; C2-C4-C7-C8 -179°; C4-C7-C8-C9 -86°; hydrogen bond O5-H···O3 1.98 Å | 0.25 |
| 3 | C1-C2-C4-O5 -150°; C2-C4-O5-H20 -20°; C2-C4-O6-H21 -89°; C2-C4-C7-C8 -60°; C4-C7-C8-C9 104°; hydrogen bond O5-H···O3 2.03 Å | 1.27 |

Cc1ccc(N2C[C@H]2c2ccncc2)cc1:

| conformer | shape | energy above the lowest (kcal/mol) |
| --- | --- | --- |
| 1 | C4-C5-N6-C7 -53°; C7-C8-C9-C10 -124° | 0.00 |
| 2 | C4-C5-N6-C7 132°; C7-C8-C9-C10 56° | 0.01 |
| 3 | C4-C5-N6-C7 -51°; C7-C8-C9-C10 -123° | 0.03 |
| 4 | C4-C5-N6-C7 46°; C7-C8-C9-C10 -157° | 2.04 |
| 5 | C4-C5-N6-C7 -154°; C7-C8-C9-C10 -128° | 3.01 |

C=C(C)[SiH2]OCCCO:

| conformer | shape | energy above the lowest (kcal/mol) |
| --- | --- | --- |
| 1 | C1-C2-Si4-O5 -122°; C2-Si4-O5-C6 63°; Si4-O5-C6-C7 -159°; O5-C6-C7-C8 60°; C6-C7-C8-O9 -73°; hydrogen bond O9-H···O5 2.00 Å | 0.00 |
| 2 | C1-C2-Si4-O5 -122°; C2-Si4-O5-C6 61°; Si4-O5-C6-C7 -154°; O5-C6-C7-C8 -58°; C6-C7-C8-O9 73°; hydrogen bond O9-H···O5 2.00 Å | 0.24 |
| 3 | C1-C2-Si4-O5 127°; C2-Si4-O5-C6 -56°; Si4-O5-C6-C7 164°; O5-C6-C7-C8 -62°; C6-C7-C8-O9 -62° | 0.63 |
| 4 | C1-C2-Si4-O5 -8°; C2-Si4-O5-C6 176°; Si4-O5-C6-C7 -178°; O5-C6-C7-C8 -60°; C6-C7-C8-O9 72°; hydrogen bond O9-H···O5 2.01 Å | 0.98 |
| 5 | C1-C2-Si4-O5 12°; C2-Si4-O5-C6 74°; Si4-O5-C6-C7 160°; O5-C6-C7-C8 59°; C6-C7-C8-O9 -73°; hydrogen bond O9-H···O5 2.01 Å | 0.99 |

CC(C)c1ccc(N(C)c2nc(NN)ns2)cn1:

| conformer | shape | energy above the lowest (kcal/mol) |
| --- | --- | --- |
| 1 | C1-C2-C4-C5 123°; C6-C7-N8-C9 -139°; C7-N8-C10-N11 172°; N11-C12-N13-N14 -164°; C12-N13-N14-H32 -85° | 0.00 |
| 2 | C1-C2-C4-C5 -117°; C6-C7-N8-C9 -40°; C7-N8-C10-N11 -173°; N11-C12-N13-N14 -165°; C12-N13-N14-H32 29° | 0.21 |
| 3 | C1-C2-C4-C5 -122°; C6-C7-N8-C9 -149°; C7-N8-C10-N11 -7°; N11-C12-N13-N14 165°; C12-N13-N14-H32 86° | 0.44 |
| 4 | C1-C2-C4-C5 -105°; C6-C7-N8-C9 47°; C7-N8-C10-N11 172°; N11-C12-N13-N14 165°; C12-N13-N14-H32 -28° | 0.88 |
| 5 | C1-C2-C4-C5 -120°; C6-C7-N8-C9 31°; C7-N8-C10-N11 -7°; N11-C12-N13-N14 165°; C12-N13-N14-H32 -29° | 1.07 |